**Computed conformers (gas phase, atoms numbered as in the SMILES, hydrogens last, ±0.004 eV)**

CC(C)C[C@H](Br)[S@@](C)=O:

{"conformer": "1", "shape": "C1-C2-C4-C5 -58°; C2-C4-C5-Br6 -64°; C4-C5-S7-C8 -169°", "energy_above_the_lowest_ev": 0.000}
{"conformer": "2", "shape": "C1-C2-C4-C5 54°; C2-C4-C5-Br6 -171°; C4-C5-S7-C8 -173°", "energy_above_the_lowest_ev": 0.073}
{"conformer": "3", "shape": "C1-C2-C4-C5 -178°; C2-C4-C5-Br6 47°; C4-C5-S7-C8 -158°", "energy_above_the_lowest_ev": 0.075}
{"conformer": "4", "shape": "C1-C2-C4-C5 176°; C2-C4-C5-Br6 -68°; C4-C5-S7-C8 66°", "energy_above_the_lowest_ev": 0.085}
{"conformer": "5", "shape": "C1-C2-C4-C5 -176°; C2-C4-C5-Br6 -93°; C4-C5-S7-C8 -167°", "energy_above_the_lowest_ev": 0.087}

CC(C)C[C@H](Br)c1ccc(N)cc1:

{"conformer": "1", "shape": "C1-C2-C4-C5 60°; C2-C4-C5-Br6 -178°; C4-C5-C7-C8 51°; C9-C10-N11-H26 157°", "energy_above_the_lowest_ev": 0.000}
{"conformer": "2", "shape": "C1-C2-C4-C5 -178°; C2-C4-C5-Br6 -59°; C4-C5-C7-C8 -125°; C9-C10-N11-H26 -157°", "energy_above_the_lowest_ev": 0.012}
{"conformer": "3", "shape": "C1-C2-C4-C5 163°; C2-C4-C5-Br6 -168°; C4-C5-C7-C8 54°; C9-C10-N11-H26 157°", "energy_above_the_lowest_ev": 0.066}
{"conformer": "4", "shape": "C1-C2-C4-C5 -75°; C2-C4-C5-Br6 -170°; C4-C5-C7-C8 -125°; C9-C10-N11-H26 -26°", "energy_above_the_lowest_ev": 0.082}
{"conformer": "5", "shape": "C1-C2-C4-C5 62°; C2-C4-C5-Br6 -90°; C4-C5-C7-C8 -132°; C9-C10-N11-H26 -26°", "energy_above_the_lowest_ev": 0.130}

CC(C)C[C@H](Br)c1ccncc1:

{"conformer": "1", "shape": "C1-C2-C4-C5 -177°; C2-C4-C5-Br6 -180°; C4-C5-C7-C8 54°", "energy_above_the_lowest_ev": 0.000}
{"conformer": "2", "shape": "C1-C2-C4-C5 -55°; C2-C4-C5-Br6 -59°; C4-C5-C7-C8 59°", "energy_above_the_lowest_ev": 0.005}
{"conformer": "3", "shape": "C1-C2-C4-C5 -67°; C2-C4-C5-Br6 -163°; C4-C5-C7-C8 -133°", "energy_above_the_lowest_ev": 0.073}
{"conformer": "4", "shape": "C1-C2-C4-C5 52°; C2-C4-C5-Br6 -171°; C4-C5-C7-C8 55°", "energy_above_the_lowest_ev": 0.086}

CC(C)C[C@H]([SiH3])Br:

{"conformer": "1", "shape": "C1-C2-C4-C5 -179°; C2-C4-C5-Si6 179°", "energy_above_the_lowest_ev": 0.000}
{"conformer": "2", "shape": "C1-C2-C4-C5 -59°; C2-C4-C5-Si6 -61°", "energy_above_the_lowest_ev": 0.032}
{"conformer": "3", "shape": "C1-C2-C4-C5 -61°; C2-C4-C5-Si6 -150°", "energy_above_the_lowest_ev": 0.105}
{"conformer": "4", "shape": "C1-C2-C4-C5 -171°; C2-C4-C5-Si6 40°", "energy_above_the_lowest_ev": 0.105}
{"conformer": "5", "shape": "C1-C2-C4-C5 -59°; C2-C4-C5-Si6 73°", "energy_above_the_lowest_ev": 0.120}

CC[C@H](Br)C1CC1:

{"conformer": "1", "shape": "C1-C2-C3-Br4 -64°; C2-C3-C5-C6 -88°", "energy_above_the_lowest_ev": 0.000}
{"conformer": "2", "shape": "C1-C2-C3-Br4 -175°; C2-C3-C5-C6 -163°", "energy_above_the_lowest_ev": 0.020}
{"conformer": "3", "shape": "C1-C2-C3-Br4 -64°; C2-C3-C5-C6 81°", "energy_above_the_lowest_ev": 0.058}
{"conformer": "4", "shape": "C1-C2-C3-Br4 68°; C2-C3-C5-C6 165°", "energy_above_the_lowest_ev": 0.075}
{"conformer": "5", "shape": "C1-C2-C3-Br4 -68°; C2-C3-C5-C6 32°", "energy_above_the_lowest_ev": 0.080}

CC[C@H](Br)CC#N:

{"conformer": "1", "shape": "C1-C2-C3-Br4 -65°; C2-C3-C5-C6 -63°", "energy_above_the_lowest_ev": 0.000}
{"conformer": "2", "shape": "C1-C2-C3-Br4 67°; C2-C3-C5-C6 -58°", "energy_above_the_lowest_ev": 0.016}
{"conformer": "3", "shape": "C1-C2-C3-Br4 -64°; C2-C3-C5-C6 55°", "energy_above_the_lowest_ev": 0.033}
{"conformer": "4", "shape": "C1-C2-C3-Br4 -64°; C2-C3-C5-C6 -173°", "energy_above_the_lowest_ev": 0.047}
{"conformer": "5", "shape": "C1-C2-C3-Br4 -172°; C2-C3-C5-C6 -174°", "energy_above_the_lowest_ev": 0.075}